Computed positions (Å), a molecule relaxed and distorted. Atoms in the order of the SMILES, hydrogens last

**CC#C/C=C/N(C)Cc1ccc(C)cc1**

8689 meV higher:
| atom | x (Å) | y (Å) | z (Å) |
| --- | --- | --- | --- |
| C1 | -1.389 | -5.537 | -1.955 |
| C2 | -1.054 | -4.497 | -1.057 |
| C3 | -0.666 | -3.717 | -0.331 |
| C4 | -0.306 | -2.624 | 0.549 |
| C5 | 0.717 | -1.954 | 0.282 |
| N6 | 1.289 | -0.923 | 1.147 |
| C7 | 0.577 | -0.732 | 2.377 |
| C8 | 2.008 | 0.062 | 0.638 |
| C9 | 1.223 | 1.218 | 0.097 |
| C10 | 1.290 | 2.538 | 0.729 |
| C11 | 0.510 | 3.665 | 0.440 |
| C12 | -0.538 | 3.314 | -0.447 |
| C13 | -1.365 | 4.716 | -0.699 |
| C14 | -0.582 | 2.138 | -1.159 |
| C15 | 0.013 | 1.202 | -0.672 |
| H16 | -1.592 | -5.317 | -3.021 |
| H17 | -2.470 | -5.905 | -1.880 |
| H18 | -0.923 | -6.580 | -1.866 |
| H19 | -0.919 | -2.520 | 1.653 |
| H20 | 1.217 | -2.043 | -0.584 |
| H21 | 1.176 | 0.028 | 2.960 |
| H22 | -0.200 | -0.190 | 2.189 |
| H23 | 0.393 | -1.538 | 2.939 |
| H24 | 2.743 | -0.172 | -0.433 |
| H25 | 2.881 | 0.373 | 1.312 |
| H26 | 2.043 | 2.714 | 1.645 |
| H27 | 0.698 | 4.507 | 0.877 |
| H28 | -1.294 | 4.954 | -1.897 |
| H29 | -2.545 | 4.467 | -0.601 |
| H30 | -1.190 | 5.438 | -0.179 |
| H31 | -1.603 | 2.130 | -1.867 |
| H32 | -0.045 | 0.121 | -1.248 |

Relaxed:
| atom | x (Å) | y (Å) | z (Å) |
| --- | --- | --- | --- |
| C1 | -1.538 | -5.602 | -1.990 |
| C2 | -1.094 | -4.548 | -1.084 |
| C3 | -0.720 | -3.676 | -0.333 |
| C4 | -0.311 | -2.653 | 0.568 |
| C5 | 0.781 | -1.896 | 0.327 |
| N6 | 1.326 | -0.954 | 1.165 |
| C7 | 0.612 | -0.639 | 2.381 |
| C8 | 2.048 | 0.152 | 0.555 |
| C9 | 1.168 | 1.322 | 0.183 |
| C10 | 1.323 | 2.554 | 0.806 |
| C11 | 0.490 | 3.626 | 0.490 |
| C12 | -0.522 | 3.488 | -0.452 |
| C13 | -1.431 | 4.635 | -0.796 |
| C14 | -0.679 | 2.246 | -1.075 |
| C15 | 0.152 | 1.179 | -0.766 |
| H16 | -1.503 | -5.266 | -3.025 |
| H17 | -2.564 | -5.891 | -1.767 |
| H18 | -0.911 | -6.489 | -1.901 |
| H19 | -0.903 | -2.507 | 1.461 |
| H20 | 1.335 | -2.045 | -0.592 |
| H21 | 1.211 | 0.051 | 2.972 |
| H22 | -0.362 | -0.175 | 2.185 |
| H23 | 0.455 | -1.549 | 2.956 |
| H24 | 2.558 | -0.239 | -0.327 |
| H25 | 2.813 | 0.491 | 1.255 |
| H26 | 2.102 | 2.681 | 1.548 |
| H27 | 0.629 | 4.577 | 0.988 |
| H28 | -1.367 | 4.880 | -1.856 |
| H29 | -2.470 | 4.386 | -0.581 |
| H30 | -1.171 | 5.524 | -0.227 |
| H31 | -1.461 | 2.117 | -1.812 |
| H32 | 0.001 | 0.225 | -1.254 |